Conformers, calculated (gas phase, atoms numbered as in the SMILES, hydrogens last, ±0.004 eV)

c1cc(C[C@H]2CCCCc3nn[nH]c3S2)cs1

conformer: shape, energy above the lowest (eV)
1: C2-C3-C4-C5 73°; C3-C4-C5-C6 -70°, 0.000
2: C2-C3-C4-C5 -102°; C3-C4-C5-C6 -71°, 0.011
3: C2-C3-C4-C5 -50°; C3-C4-C5-C6 171°, 0.132
4: C2-C3-C4-C5 135°; C3-C4-C5-C6 171°, 0.153
5: C2-C3-C4-C5 -67°; C3-C4-C5-C6 168°, 0.195

c1cc(C[C@H]2CCO[C@H]3CSC[C@@H]3O2)no1

1: C2-C3-C4-C5 57°; C3-C4-C5-C6 168°, 0.000
2: C2-C3-C4-C5 -67°; C3-C4-C5-C6 -178°, 0.005
3: C2-C3-C4-C5 -91°; C3-C4-C5-C6 -71°, 0.007
4: C2-C3-C4-C5 70°; C3-C4-C5-C6 60°, 0.018
5: C2-C3-C4-C5 -116°; C3-C4-C5-C6 60°, 0.048

c1cc(C[C@H]2CCO[C@@H]3CSC[C@H]3O2)no1

1: C2-C3-C4-C5 -76°; C3-C4-C5-C6 -58°, 0.000
2: C2-C3-C4-C5 -68°; C3-C4-C5-C6 -55°, 0.031
3: C2-C3-C4-C5 68°; C3-C4-C5-C6 177°, 0.041
4: C2-C3-C4-C5 68°; C3-C4-C5-C6 177°, 0.046
5: C2-C3-C4-C5 74°; C3-C4-C5-C6 71°, 0.055

c1cc(C[C@H]2CCO[C@@H]3CSC[C@@H]3O2)no1

1: C2-C3-C4-C5 -75°; C3-C4-C5-C6 -59°, 0.000
2: C2-C3-C4-C5 -65°; C3-C4-C5-C6 -177°, 0.007
3: C2-C3-C4-C5 68°; C3-C4-C5-C6 61°, 0.029
4: C2-C3-C4-C5 -91°; C3-C4-C5-C6 -70°, 0.042
5: C2-C3-C4-C5 -68°; C3-C4-C5-C6 -55°, 0.044

c1cc(C[C@H]2CCc3nncnc32)cnn1

1: C2-C3-C4-C5 -82°; C3-C4-C5-C6 -53°, 0.000
2: C2-C3-C4-C5 -85°; C3-C4-C5-C6 -55°, 0.005
3: C2-C3-C4-C5 78°; C3-C4-C5-C6 66°, 0.016
4: C2-C3-C4-C5 -103°; C3-C4-C5-C6 65°, 0.017
5: C2-C3-C4-C5 94°; C3-C4-C5-C6 -55°, 0.031

c1cc(C[C@H]2CNC[C@@H]3CCC[C@H]32)[nH]n1

1: C2-C3-C4-C5 -133°; C3-C4-C5-C6 -75°; C4 on C5 axial; C10 on C9 equatorial; C12 on C13 equatorial; hydrogen bond N14-H···N7 1.97 Å, 0.000
2: C2-C3-C4-C5 -101°; C3-C4-C5-C6 65°; C4 on C5 axial; C10 on C9 equatorial; C12 on C13 equatorial, 0.137
3: C2-C3-C4-C5 -43°; C3-C4-C5-C6 163°; C4 on C5 axial; C10 on C9 equatorial; C12 on C13 equatorial, 0.168
4: C2-C3-C4-C5 137°; C3-C4-C5-C6 169°; C4 on C5 axial; C10 on C9 equatorial; C12 on C13 equatorial, 0.168
5: C2-C3-C4-C5 85°; C3-C4-C5-C6 -58°; C4 on C5 axial; C10 on C9 equatorial; C12 on C13 equatorial, 0.192